Conformers, computed (gas phase, atoms numbered as in the SMILES, hydrogens last, ±0.004 eV)

CC[C@H]1CNC[C@@H]1[Si](C)(C)[C@@H](C#N)C(=O)CCOc1nnco1:

conformer: shape | ΔE (eV)
1: C1-C2-C3-C4 63°; C6-C7-Si8-C9 159°; C7-Si8-C11-C12 -85°; Si8-C11-C14-O15 -111°; C11-C14-C16-C17 -177° | 0.000
2: C1-C2-C3-C4 -52°; C6-C7-Si8-C9 -175°; C7-Si8-C11-C12 -174°; Si8-C11-C14-O15 89°; C11-C14-C16-C17 160° | 0.018
3: C1-C2-C3-C4 -54°; C6-C7-Si8-C9 57°; C7-Si8-C11-C12 157°; Si8-C11-C14-O15 -93°; C11-C14-C16-C17 -158° | 0.046
4: C1-C2-C3-C4 179°; C6-C7-Si8-C9 46°; C7-Si8-C11-C12 163°; Si8-C11-C14-O15 -67°; C11-C14-C16-C17 -172° | 0.086
5: C1-C2-C3-C4 72°; C6-C7-Si8-C9 33°; C7-Si8-C11-C12 -70°; Si8-C11-C14-O15 -86°; C11-C14-C16-C17 -154° | 0.097

C#CC[P@](CC[C@@H]1C[C@H](C(C)=O)S1)c1cccc([N+](=O)[O-])c1:

1: C2-C3-P4-C5 -58°; C3-P4-C5-C6 -51°; P4-C5-C6-C7 -170°; C5-C6-C7-C8 165°; C8-C9-C10-C11 170° | 0.000
2: C2-C3-P4-C5 52°; C3-P4-C5-C6 -170°; P4-C5-C6-C7 -176°; C5-C6-C7-C8 -69°; C8-C9-C10-C11 -176° | 0.050
3: C2-C3-P4-C5 -68°; C3-P4-C5-C6 -173°; P4-C5-C6-C7 -176°; C5-C6-C7-C8 -69°; C8-C9-C10-C11 -176° | 0.091
4: C2-C3-P4-C5 45°; C3-P4-C5-C6 70°; P4-C5-C6-C7 180°; C5-C6-C7-C8 166°; C8-C9-C10-C11 -176° | 0.092

C#CC[P@](CC[C@@H]1C[C@@H](C(C)=O)S1)c1cccc([N+](=O)[O-])c1:

1: C2-C3-P4-C5 -71°; C3-P4-C5-C6 171°; P4-C5-C6-C7 62°; C5-C6-C7-C8 171°; C8-C9-C10-C11 -178° | 0.000
2: C2-C3-P4-C5 51°; C3-P4-C5-C6 -173°; P4-C5-C6-C7 -179°; C5-C6-C7-C8 171°; C8-C9-C10-C11 171° | 0.059
3: C2-C3-P4-C5 49°; C3-P4-C5-C6 -174°; P4-C5-C6-C7 166°; C5-C6-C7-C8 46°; C8-C9-C10-C11 -180° | 0.070
4: C2-C3-P4-C5 167°; C3-P4-C5-C6 -173°; P4-C5-C6-C7 -177°; C5-C6-C7-C8 170°; C8-C9-C10-C11 -180° | 0.084
5: C2-C3-P4-C5 169°; C3-P4-C5-C6 -171°; P4-C5-C6-C7 -178°; C5-C6-C7-C8 171°; C8-C9-C10-C11 171° | 0.116

NCNC(=O)c1ccccc1:

1: H12-N1-C2-N3 61°; N1-C2-N3-C4 -67°; C2-N3-C4-O5 -3°; N3-C4-C6-C7 21° | 0.000
2: H12-N1-C2-N3 62°; N1-C2-N3-C4 -72°; C2-N3-C4-O5 3°; N3-C4-C6-C7 157° | 0.008
3: H12-N1-C2-N3 -79°; N1-C2-N3-C4 161°; C2-N3-C4-O5 -2°; N3-C4-C6-C7 21° | 0.088
4: H12-N1-C2-N3 -56°; N1-C2-N3-C4 -62°; C2-N3-C4-O5 148°; N3-C4-C6-C7 -44° | 0.210